Conformers, computed (isolated molecules, atoms numbered as in the SMILES, hydrogens last, machine-learned potential, ±0.1 kcal/mol):

CC(=O)OC[C@@H](C)CS:

conformer,shape,ΔE (kcal/mol)
1,C1-C2-O4-C5 179°; C2-O4-C5-C6 -82°; O4-C5-C6-C7 -176°; C5-C6-C8-S9 -59°; C6-C8-S9-H21 79°,0.00
2,C1-C2-O4-C5 179°; C2-O4-C5-C6 -180°; O4-C5-C6-C7 180°; C5-C6-C8-S9 -59°; C6-C8-S9-H21 78°,0.22
3,C1-C2-O4-C5 -179°; C2-O4-C5-C6 -179°; O4-C5-C6-C7 176°; C5-C6-C8-S9 -60°; C6-C8-S9-H21 -73°,0.30
4,C1-C2-O4-C5 -179°; C2-O4-C5-C6 178°; O4-C5-C6-C7 -66°; C5-C6-C8-S9 60°; C6-C8-S9-H21 -76°,0.35
5,C1-C2-O4-C5 -180°; C2-O4-C5-C6 -176°; O4-C5-C6-C7 64°; C5-C6-C8-S9 65°; C6-C8-S9-H21 66°,0.95

C#CC(F)(F)c1ccc(C)cc1OCC:

conformer,shape,ΔE (kcal/mol)
1,C2-C3-C6-C7 119°; C11-C12-O13-C14 -1°; C12-O13-C14-C15 -179°,0.00
2,C2-C3-C6-C7 -1°; C11-C12-O13-C14 1°; C12-O13-C14-C15 180°,0.97
3,C2-C3-C6-C7 117°; C11-C12-O13-C14 4°; C12-O13-C14-C15 78°,1.26

C=C[C@@H](N/C=C/F)OC(C)=O:

conformer,shape,ΔE (kcal/mol)
1,C1-C2-C3-N4 -127°; C2-C3-N4-C5 63°; C3-N4-C5-C6 135°; C2-C3-O8-C9 170°; C3-O8-C9-C10 178°,0.00
2,C1-C2-C3-N4 23°; C2-C3-N4-C5 68°; C3-N4-C5-C6 133°; C2-C3-O8-C9 169°; C3-O8-C9-C10 176°,0.25
3,C1-C2-C3-N4 -141°; C2-C3-N4-C5 65°; C3-N4-C5-C6 -2°; C2-C3-O8-C9 167°; C3-O8-C9-C10 178°,0.93
4,C1-C2-C3-N4 -122°; C2-C3-N4-C5 -172°; C3-N4-C5-C6 11°; C2-C3-O8-C9 114°; C3-O8-C9-C10 178°,1.01
5,C1-C2-C3-N4 16°; C2-C3-N4-C5 -172°; C3-N4-C5-C6 -135°; C2-C3-O8-C9 85°; C3-O8-C9-C10 178°,1.78

C=C[C@@H](N/C=C\F)OC(C)=O:

conformer,shape,ΔE (kcal/mol)
1,C1-C2-C3-N4 -127°; C2-C3-N4-C5 60°; C3-N4-C5-C6 149°; C2-C3-O8-C9 166°; C3-O8-C9-C10 178°,0.00
2,C1-C2-C3-N4 18°; C2-C3-N4-C5 -170°; C3-N4-C5-C6 -151°; C2-C3-O8-C9 145°; C3-O8-C9-C10 177°,0.41
3,C1-C2-C3-N4 109°; C2-C3-N4-C5 56°; C3-N4-C5-C6 145°; C2-C3-O8-C9 166°; C3-O8-C9-C10 177°,1.70
4,C1-C2-C3-N4 -125°; C2-C3-N4-C5 60°; C3-N4-C5-C6 151°; C2-C3-O8-C9 95°; C3-O8-C9-C10 180°,2.08
5,C1-C2-C3-N4 25°; C2-C3-N4-C5 -173°; C3-N4-C5-C6 23°; C2-C3-O8-C9 -67°; C3-O8-C9-C10 179°; hydrogen bond N4-H···O11 2.29 Å,3.55

Cc1ccc(C2C=CC=CC=C2)cc1:

conformer,shape,ΔE (kcal/mol)
1,C4-C5-C6-C7 114°,0.00
2,C4-C5-C6-C7 114°,0.06

COCCC#CC1CCC1:

conformer,shape,ΔE (kcal/mol)
1,C1-O2-C3-C4 -180°; O2-C3-C4-C5 180°,0.00
2,C1-O2-C3-C4 -180°; O2-C3-C4-C5 -179°,0.02
3,C1-O2-C3-C4 180°; O2-C3-C4-C5 179°,0.91
4,C1-O2-C3-C4 176°; O2-C3-C4-C5 -68°,0.98
5,C1-O2-C3-C4 176°; O2-C3-C4-C5 -68°,1.01